**Conformers, computed (gas phase, atoms numbered as in the SMILES, hydrogens last, ±0.4 kJ/mol)**

**C#CCS(=O)(=O)NCS**

| conformer | shape | ΔE (kJ/mol) |
| --- | --- | --- |
| 1 | C2-C3-S4-O5 -170°; C3-S4-N7-C8 103°; S4-N7-C8-S9 83°; N7-C8-S9-H16 -70° | 0.0 |
| 2 | C2-C3-S4-O5 -54°; C3-S4-N7-C8 102°; S4-N7-C8-S9 82°; N7-C8-S9-H16 -69° | 3.7 |
| 3 | C2-C3-S4-O5 -62°; C3-S4-N7-C8 63°; S4-N7-C8-S9 168°; N7-C8-S9-H16 -65° | 5.6 |
| 4 | C2-C3-S4-O5 -170°; C3-S4-N7-C8 102°; S4-N7-C8-S9 -174°; N7-C8-S9-H16 65° | 6.5 |
| 5 | C2-C3-S4-O5 -63°; C3-S4-N7-C8 101°; S4-N7-C8-S9 82°; N7-C8-S9-H16 -69° | 7.5 |

**C#CCS(=O)(=O)NCS(C)(=O)=O**

| conformer | shape | ΔE (kJ/mol) |
| --- | --- | --- |
| 1 | C2-C3-S4-O5 59°; C3-S4-N7-C8 100°; S4-N7-C8-S9 105°; N7-C8-S9-C10 -72° | 0.0 |
| 2 | C2-C3-S4-O5 -57°; C3-S4-N7-C8 120°; S4-N7-C8-S9 96°; N7-C8-S9-C10 -68° | 3.6 |
| 3 | C2-C3-S4-O5 -165°; C3-S4-N7-C8 -67°; S4-N7-C8-S9 -149°; N7-C8-S9-C10 66° | 4.7 |
| 4 | C2-C3-S4-O5 58°; C3-S4-N7-C8 -87°; S4-N7-C8-S9 99°; N7-C8-S9-C10 174° | 6.5 |
| 5 | C2-C3-S4-O5 67°; C3-S4-N7-C8 -113°; S4-N7-C8-S9 -98°; N7-C8-S9-C10 70° | 8.4 |

**C#CCS(=O)(=O)NC[N+](=O)[O-]**

| conformer | shape | ΔE (kJ/mol) |
| --- | --- | --- |
| 1 | C2-C3-S4-O5 180°; C3-S4-N7-C8 73°; S4-N7-C8-N9 -96°; N7-C8-N9-O10 -12° | 0.0 |
| 2 | C2-C3-S4-O5 169°; C3-S4-N7-C8 -104°; S4-N7-C8-N9 -80°; N7-C8-N9-O10 168° | 5.1 |
| 3 | C2-C3-S4-O5 -61°; C3-S4-N7-C8 74°; S4-N7-C8-N9 -89°; N7-C8-N9-O10 -76° | 7.6 |
| 4 | C2-C3-S4-O5 66°; C3-S4-N7-C8 88°; S4-N7-C8-N9 -93°; N7-C8-N9-O10 1° | 8.8 |

**C=CCNS(=O)(=O)CC(C)(C)C**

| conformer | shape | ΔE (kJ/mol) |
| --- | --- | --- |
| 1 | C1-C2-C3-N4 -120°; C2-C3-N4-S5 -175°; C3-N4-S5-O6 -21°; N4-S5-C8-C9 -170°; S5-C8-C9-C10 74° | 0.0 |
| 2 | C1-C2-C3-N4 120°; C2-C3-N4-S5 161°; C3-N4-S5-O6 -49°; N4-S5-C8-C9 78°; S5-C8-C9-C10 -168° | 0.5 |
| 3 | C1-C2-C3-N4 8°; C2-C3-N4-S5 -170°; C3-N4-S5-O6 -20°; N4-S5-C8-C9 -170°; S5-C8-C9-C10 75° | 1.1 |
| 4 | C1-C2-C3-N4 121°; C2-C3-N4-S5 156°; C3-N4-S5-O6 -47°; N4-S5-C8-C9 179°; S5-C8-C9-C10 177° | 1.2 |
| 5 | C1-C2-C3-N4 -8°; C2-C3-N4-S5 168°; C3-N4-S5-O6 153°; N4-S5-C8-C9 -78°; S5-C8-C9-C10 52° | 2.1 |

**C=CCNS(=O)(=O)CC=O**

| conformer | shape | ΔE (kJ/mol) |
| --- | --- | --- |
| 1 | C1-C2-C3-N4 -119°; C2-C3-N4-S5 -160°; C3-N4-S5-O6 -177°; N4-S5-C8-C9 -63°; S5-C8-C9-O10 87° | 0.0 |
| 2 | C1-C2-C3-N4 -121°; C2-C3-N4-S5 -169°; C3-N4-S5-O6 -157°; N4-S5-C8-C9 55°; S5-C8-C9-O10 -131° | 4.1 |
| 3 | C1-C2-C3-N4 123°; C2-C3-N4-S5 -83°; C3-N4-S5-O6 -6°; N4-S5-C8-C9 -68°; S5-C8-C9-O10 127° | 5.5 |
| 4 | C1-C2-C3-N4 10°; C2-C3-N4-S5 -163°; C3-N4-S5-O6 -155°; N4-S5-C8-C9 59°; S5-C8-C9-O10 -126° | 5.9 |
| 5 | C1-C2-C3-N4 120°; C2-C3-N4-S5 -171°; C3-N4-S5-O6 47°; N4-S5-C8-C9 -64°; S5-C8-C9-O10 84° | 6.5 |

**C=CCNS(=O)(=O)CCC**

| conformer | shape | ΔE (kJ/mol) |
| --- | --- | --- |
| 1 | C1-C2-C3-N4 -119°; C2-C3-N4-S5 -83°; C3-N4-S5-O6 14°; N4-S5-C8-C9 178°; S5-C8-C9-C10 -180° | 0.0 |
| 2 | C1-C2-C3-N4 4°; C2-C3-N4-S5 -142°; C3-N4-S5-O6 -145°; N4-S5-C8-C9 -61°; S5-C8-C9-C10 -178° | 1.0 |
| 3 | C1-C2-C3-N4 122°; C2-C3-N4-S5 163°; C3-N4-S5-O6 178°; N4-S5-C8-C9 61°; S5-C8-C9-C10 176° | 1.1 |
| 4 | C1-C2-C3-N4 7°; C2-C3-N4-S5 -168°; C3-N4-S5-O6 -150°; N4-S5-C8-C9 -178°; S5-C8-C9-C10 180° | 2.8 |
| 5 | C1-C2-C3-N4 7°; C2-C3-N4-S5 -161°; C3-N4-S5-O6 51°; N4-S5-C8-C9 -61°; S5-C8-C9-C10 -176° | 3.0 |